Bond lengths and angles of CC(C)(CO[C@H]1C[C@@]2(C(F)(F)F)CSC[C@@H]12)Oc1nnns1 (computed, gas phase, atoms numbered as in the SMILES, hydrogens last):

bond: length (Å)
C1-C2: 1.515
C2-C3: 1.515
C2-C4: 1.524
C4-O5: 1.409
O5-C6: 1.402
C6-C7: 1.545
C7-C8: 1.548
C8-C9: 1.503
C9-F10: 1.342
C9-F11: 1.339
C9-F12: 1.339
C8-C13: 1.523
C13-S14: 1.809
S14-C15: 1.815
C15-C16: 1.524
C2-O17: 1.471
O17-C18: 1.316
C18:N19: 1.309
N19:N20: 1.357
N20:N21: 1.274
N21:S22: 1.691
C16-C6: 1.542
S22:C18: 1.714
C16-C8: 1.562

angle: value (degrees)
C1-C2-C3: 113.4
C1-C2-C4: 111.0
C1-C2-O17: 110.6
C3-C2-C4: 110.7
C3-C2-O17: 110.5
C4-C2-O17: 99.9
C2-C4-O5: 108.1
C4-O5-C6: 112.1
O5-C6-C7: 117.2
O5-C6-C16: 113.2
C7-C6-C16: 90.6
C6-C7-C8: 89.4
C7-C8-C9: 113.5
C7-C8-C13: 115.5